Conformers of C#C[C@H]1CCC[C@@]1(C)CC[C@H](NN)c1ccnc(CN)c1 (computed, isolated molecules, atoms numbered as in the SMILES, hydrogens last, from a machine-learned potential, ±0.4 kJ/mol):

{"conformer": "1", "shape": "C6-C7-C9-C10 174°; C7-C9-C10-C11 -169°; C9-C10-C11-N12 60°; C10-C11-N12-N13 162°; C11-N12-N13-H39 -32°", "relative_energy_kj_per_mol": 0.00}
{"conformer": "2", "shape": "C6-C7-C9-C10 -179°; C7-C9-C10-C11 -164°; C9-C10-C11-N12 -167°; C10-C11-N12-N13 170°; C11-N12-N13-H39 -32°", "relative_energy_kj_per_mol": 0.38}
{"conformer": "3", "shape": "C6-C7-C9-C10 -175°; C7-C9-C10-C11 -76°; C9-C10-C11-N12 -69°; C10-C11-N12-N13 166°; C11-N12-N13-H39 79°", "relative_energy_kj_per_mol": 1.66}
{"conformer": "4", "shape": "C6-C7-C9-C10 -70°; C7-C9-C10-C11 165°; C9-C10-C11-N12 62°; C10-C11-N12-N13 175°; C11-N12-N13-H39 85°", "relative_energy_kj_per_mol": 5.92}
{"conformer": "5", "shape": "C6-C7-C9-C10 173°; C7-C9-C10-C11 174°; C9-C10-C11-N12 -177°; C10-C11-N12-N13 57°; C11-N12-N13-H39 151°", "relative_energy_kj_per_mol": 13.88}